**Conformers, computed (isolated molecules, atoms numbered as in the SMILES, hydrogens last, machine-learned potential, ±0.1 kcal/mol)**

NCNC(=O)c1cccc([N+](=O)[O-])c1

conformer,shape,energy above the lowest (kcal/mol)
1,H15-N1-C2-N3 61°; N1-C2-N3-C4 -69°; C2-N3-C4-O5 -2°; N3-C4-C6-C7 -167°; C9-C10-N11-O12 179°,0.00
2,H15-N1-C2-N3 59°; N1-C2-N3-C4 68°; C2-N3-C4-O5 4°; N3-C4-C6-C7 -19°; C9-C10-N11-O12 179°,0.86
3,H15-N1-C2-N3 -76°; N1-C2-N3-C4 73°; C2-N3-C4-O5 7°; N3-C4-C6-C7 162°; C9-C10-N11-O12 -178°,1.02
4,H15-N1-C2-N3 -56°; N1-C2-N3-C4 -71°; C2-N3-C4-O5 3°; N3-C4-C6-C7 -24°; C9-C10-N11-O12 0°,1.05
5,H15-N1-C2-N3 -84°; N1-C2-N3-C4 168°; C2-N3-C4-O5 -4°; N3-C4-C6-C7 22°; C9-C10-N11-O12 2°,2.55

O=C([C@@H]1CC[C@@](O)(C(=O)O)C1)[C@H]1CNCS1

conformer,shape,energy above the lowest (kcal/mol)
1,O1-C2-C3-C4 81°; C5-C6-O7-H22 -65°; C5-C6-C8-O9 59°; C6-C8-O10-H23 -1°; O1-C2-C12-C13 100°; hydrogen bond O7-H···O1 1.89 Å; hydrogen bond O10-H···O7 1.85 Å,0.00
2,O1-C2-C3-C4 97°; C5-C6-O7-H22 -113°; C5-C6-C8-O9 36°; C6-C8-O10-H23 -178°; O1-C2-C12-C13 -12°; hydrogen bond O7-H···O1 1.99 Å,0.90
3,O1-C2-C3-C4 60°; C5-C6-O7-H22 108°; C5-C6-C8-O9 -114°; C6-C8-O10-H23 -179°; O1-C2-C12-C13 116°; hydrogen bond O7-H···O9 2.06 Å,2.82
4,O1-C2-C3-C4 115°; C5-C6-O7-H22 37°; C5-C6-C8-O9 44°; C6-C8-O10-H23 1°; O1-C2-C12-C13 -12°; hydrogen bond O10-H···O7 1.95 Å,2.93

O=C([C@@H]1CC[C@](O)(C(=O)O)C1)[C@@H]1CNCS1

conformer,shape,energy above the lowest (kcal/mol)
1,O1-C2-C3-C4 100°; C5-C6-O7-H22 -110°; C5-C6-C8-O9 111°; C6-C8-O10-H23 -4°; O1-C2-C12-C13 40°; hydrogen bond O7-H···O9 1.97 Å; hydrogen bond O10-H···O1 1.77 Å,0.00
2,O1-C2-C3-C4 61°; C5-C6-O7-H22 -104°; C5-C6-C8-O9 102°; C6-C8-O10-H23 -11°; O1-C2-C12-C13 6°; hydrogen bond O7-H···O9 1.97 Å; hydrogen bond O10-H···O1 1.77 Å,0.51
3,O1-C2-C3-C4 51°; C5-C6-O7-H22 -116°; C5-C6-C8-O9 117°; C6-C8-O10-H23 179°; O1-C2-C12-C13 7°; hydrogen bond O7-H···O9 2.04 Å,0.68
4,O1-C2-C3-C4 115°; C5-C6-O7-H22 -140°; C5-C6-C8-O9 131°; C6-C8-O10-H23 -178°; O1-C2-C12-C13 25°; hydrogen bond O7-H···O9 2.06 Å,1.52
5,O1-C2-C3-C4 48°; C5-C6-O7-H22 -129°; C5-C6-C8-O9 125°; C6-C8-O10-H23 -179°; O1-C2-C12-C13 -114°; hydrogen bond O7-H···O9 2.03 Å,2.43